Calculated electron affinities of radicals (gas phase, 298.15 K, from a machine-learned potential, ±2 kJ/mol)

radical,anion,electron affinity (kJ/mol)
[CH2]S(=O)c1nccc(-c2cccs2)n1,[CH2-]S(=O)c1nccc(-c2cccs2)n1,190